# Computed tautomeric equilibria (isolated molecules, 298.15 K, machine-learned potential, ±1.9 kJ/mol)

| tautomer A | tautomer B | ΔH (A to B) (kJ/mol) | ΔG (A to B) (kJ/mol) | B at equilibrium (%) |
| --- | --- | --- | --- | --- |
| O=C(CCC(=O)C(F)(F)F)c1cccs1 | O=C(CC=C(O)c1cccs1)C(F)(F)F | 49.0 | 50.4 | <1 |
| O=C(CCC(=O)C(F)(F)F)c1cccs1 | O=C(CC=C(O)C(F)(F)F)c1cccs1 | 20.1 | 23.3 | <1 |
| O=C(CCC(=O)C(F)(F)F)c1cccs1 | OC(=CC=C(O)C(F)(F)F)c1cccs1 | 59.8 | 60.0 | <1 |
| NN1C(=O)CC(=O)NC1=O | Nn1c(O)cc(O)nc1=O | 50.2 | 55.3 | <1 |
| NN1C(=O)CC(=O)NC1=O | Nn1c(O)cc(=O)nc1O | 109.1 | 113.0 | <1 |
| NN1C(=O)CC(=O)NC1=O | Nn1c(=O)cc(O)[nH]c1=O | 35.8 | 39.0 | <1 |
| NN1C(=O)CC(=O)NC1=O | Nn1c(O)nc(O)cc1=O | 45.7 | 51.0 | <1 |